Conformers, calculated (gas phase, atoms numbered as in the SMILES, hydrogens last, machine-learned potential, ±0.4 kJ/mol)

C=C/C=C(/CC=C)C(=O)OC:

{"conformer": "1", "shape": "C1-C2-C3-C4 179°; C3-C4-C5-C6 -112°; C4-C5-C6-C7 11°; C3-C4-C8-O9 25°; C4-C8-O10-C11 -178°", "energy_above_the_lowest_kj_per_mol": 0.0}
{"conformer": "2", "shape": "C1-C2-C3-C4 179°; C3-C4-C5-C6 -112°; C4-C5-C6-C7 -116°; C3-C4-C8-O9 25°; C4-C8-O10-C11 -178°", "energy_above_the_lowest_kj_per_mol": 0.6}
{"conformer": "3", "shape": "C1-C2-C3-C4 -180°; C3-C4-C5-C6 -12°; C4-C5-C6-C7 118°; C3-C4-C8-O9 12°; C4-C8-O10-C11 180°", "energy_above_the_lowest_kj_per_mol": 1.4}
{"conformer": "4", "shape": "C1-C2-C3-C4 178°; C3-C4-C5-C6 -111°; C4-C5-C6-C7 -109°; C3-C4-C8-O9 -149°; C4-C8-O10-C11 180°", "energy_above_the_lowest_kj_per_mol": 3.3}
{"conformer": "5", "shape": "C1-C2-C3-C4 178°; C3-C4-C5-C6 -111°; C4-C5-C6-C7 11°; C3-C4-C8-O9 -144°; C4-C8-O10-C11 179°", "energy_above_the_lowest_kj_per_mol": 3.7}

C=C/C=C(\CC=C)C(=O)OC:

{"conformer": "1", "shape": "C1-C2-C3-C4 -179°; C3-C4-C5-C6 -95°; C4-C5-C6-C7 120°; C3-C4-C8-O9 177°; C4-C8-O10-C11 180°", "energy_above_the_lowest_kj_per_mol": 0.0}
{"conformer": "2", "shape": "C1-C2-C3-C4 180°; C3-C4-C5-C6 85°; C4-C5-C6-C7 -10°; C3-C4-C8-O9 175°; C4-C8-O10-C11 180°", "energy_above_the_lowest_kj_per_mol": 0.1}
{"conformer": "3", "shape": "C1-C2-C3-C4 -179°; C3-C4-C5-C6 -93°; C4-C5-C6-C7 9°; C3-C4-C8-O9 3°; C4-C8-O10-C11 -178°", "energy_above_the_lowest_kj_per_mol": 1.1}
{"conformer": "4", "shape": "C1-C2-C3-C4 179°; C3-C4-C5-C6 99°; C4-C5-C6-C7 -121°; C3-C4-C8-O9 1°; C4-C8-O10-C11 179°", "energy_above_the_lowest_kj_per_mol": 2.0}
{"conformer": "5", "shape": "C1-C2-C3-C4 -180°; C3-C4-C5-C6 -95°; C4-C5-C6-C7 -116°; C3-C4-C8-O9 4°; C4-C8-O10-C11 -179°", "energy_above_the_lowest_kj_per_mol": 2.3}

CCc1c(C(N)=O)cc([C@H](C)[C@H](SC)B(O)O)c2onnc12:

{"conformer": "1", "shape": "C1-C2-C3-C4 73°; C3-C4-C5-N6 -143°; C4-C5-N6-H28 20°; C8-C9-C10-C11 -113°; C9-C10-C12-S13 -54°", "energy_above_the_lowest_kj_per_mol": 0.0}
{"conformer": "2", "shape": "C1-C2-C3-C4 73°; C3-C4-C5-N6 -142°; C4-C5-N6-H28 21°; C8-C9-C10-C11 -108°; C9-C10-C12-S13 -47°", "energy_above_the_lowest_kj_per_mol": 6.1}
{"conformer": "3", "shape": "C1-C2-C3-C4 -93°; C3-C4-C5-N6 -143°; C4-C5-N6-H28 173°; C8-C9-C10-C11 39°; C9-C10-C12-S13 65°", "energy_above_the_lowest_kj_per_mol": 8.3}
{"conformer": "4", "shape": "C1-C2-C3-C4 -94°; C3-C4-C5-N6 -145°; C4-C5-N6-H28 173°; C8-C9-C10-C11 -126°; C9-C10-C12-S13 -166°", "energy_above_the_lowest_kj_per_mol": 10.7}
{"conformer": "5", "shape": "C1-C2-C3-C4 -105°; C3-C4-C5-N6 45°; C4-C5-N6-H28 15°; C8-C9-C10-C11 35°; C9-C10-C12-S13 -175°", "energy_above_the_lowest_kj_per_mol": 16.8}

C=CS(=O)(=O)CCCc1ccccc1:

{"conformer": "1", "shape": "C1-C2-S3-O4 132°; C2-S3-C6-C7 175°; S3-C6-C7-C8 73°; C6-C7-C8-C9 58°; C7-C8-C9-C10 74°", "energy_above_the_lowest_kj_per_mol": 0.0}
{"conformer": "2", "shape": "C1-C2-S3-O4 1°; C2-S3-C6-C7 63°; S3-C6-C7-C8 72°; C6-C7-C8-C9 58°; C7-C8-C9-C10 -100°", "energy_above_the_lowest_kj_per_mol": 0.8}
{"conformer": "3", "shape": "C1-C2-S3-O4 -133°; C2-S3-C6-C7 -70°; S3-C6-C7-C8 180°; C6-C7-C8-C9 -63°; C7-C8-C9-C10 -72°", "energy_above_the_lowest_kj_per_mol": 1.0}
{"conformer": "4", "shape": "C1-C2-S3-O4 -131°; C2-S3-C6-C7 -69°; S3-C6-C7-C8 179°; C6-C7-C8-C9 60°; C7-C8-C9-C10 -110°", "energy_above_the_lowest_kj_per_mol": 2.9}
{"conformer": "5", "shape": "C1-C2-S3-O4 2°; C2-S3-C6-C7 65°; S3-C6-C7-C8 174°; C6-C7-C8-C9 178°; C7-C8-C9-C10 -96°", "energy_above_the_lowest_kj_per_mol": 4.1}

N[C@](O)(CCl)Cc1ccc(Cl)cc1:

{"conformer": "1", "shape": "H14-N1-C2-O3 -54°; N1-C2-O3-H16 -65°; N1-C2-C4-Cl5 66°; N1-C2-C6-C7 -56°; C2-C6-C7-C8 -80°", "energy_above_the_lowest_kj_per_mol": 0.0}
{"conformer": "2", "shape": "H14-N1-C2-O3 -53°; N1-C2-O3-H16 -70°; N1-C2-C4-Cl5 64°; N1-C2-C6-C7 172°; C2-C6-C7-C8 73°", "energy_above_the_lowest_kj_per_mol": 2.5}
{"conformer": "3", "shape": "H14-N1-C2-O3 71°; N1-C2-O3-H16 -66°; N1-C2-C4-Cl5 66°; N1-C2-C6-C7 71°; C2-C6-C7-C8 -73°", "energy_above_the_lowest_kj_per_mol": 3.8}
{"conformer": "4", "shape": "H14-N1-C2-O3 -62°; N1-C2-O3-H16 -169°; N1-C2-C4-Cl5 174°; N1-C2-C6-C7 68°; C2-C6-C7-C8 -78°", "energy_above_the_lowest_kj_per_mol": 4.8}
{"conformer": "5", "shape": "H14-N1-C2-O3 174°; N1-C2-O3-H16 57°; N1-C2-C4-Cl5 -60°; N1-C2-C6-C7 -67°; C2-C6-C7-C8 88°", "energy_above_the_lowest_kj_per_mol": 8.4}

C=C(C)[C@H]1C=C1c1ccncc1:

{"conformer": "1", "shape": "C1-C2-C4-C5 -45°; C5-C6-C7-C8 170°", "energy_above_the_lowest_kj_per_mol": 0.0}
{"conformer": "2", "shape": "C1-C2-C4-C5 -39°; C5-C6-C7-C8 -8°", "energy_above_the_lowest_kj_per_mol": 0.0}
{"conformer": "3", "shape": "C1-C2-C4-C5 -27°; C5-C6-C7-C8 -11°", "energy_above_the_lowest_kj_per_mol": 0.1}
{"conformer": "4", "shape": "C1-C2-C4-C5 -55°; C5-C6-C7-C8 -10°", "energy_above_the_lowest_kj_per_mol": 0.2}